## Isomers (calculated, isolated molecules, 298.15 K, ±0.01 eV)

### C8H10N2O2

isomer: enthalpy above the lowest of these (eV)
N#C/C=N/OC(=O)CC1CCC1: 0.021
N#C/C=N\OC(=O)CC1CCC1: 0.000

### C11H13NOS

C=C(CO/C=C/c1ccncc1)SC: 0.027
C=C(CO/C=C\c1ccncc1)SC: 0.000